Calculated conformers (isolated molecules, atoms numbered as in the SMILES, hydrogens last, ±0.4 kJ/mol)

N#C/C=C\C(=O)C[N+](=O)[O-]

conformer  shape                                                  ΔE (kJ/mol)
1          C3-C4-C5-O6 178°; C4-C5-C7-N8 -179°; C5-C7-N8-O9 89°   0.0
2          C3-C4-C5-O6 171°; C4-C5-C7-N8 -69°; C5-C7-N8-O9 -178°  1.4
3          C3-C4-C5-O6 -7°; C4-C5-C7-N8 -20°; C5-C7-N8-O9 -75°    4.3

CC[C@@]1([C@@H](/C=N\O)Nc2cncc(C(N)=O)c2)COCC[C@@H]1N

conformer  shape                                                                                                                                                                               ΔE (kJ/mol)
1          C1-C2-C3-C4 -69°; C2-C3-C4-C5 160°; C3-C4-C5-N6 -103°; C5-N6-O7-H31 -176°; C3-C4-N8-C9 163°; hydrogen bond N8-H···N23 2.14 Å                                                        0.0
2          C1-C2-C3-C4 175°; C2-C3-C4-C5 -66°; C3-C4-C5-N6 -155°; C5-N6-O7-H31 178°; C3-C4-N8-C9 127°; C2 on C3 equatorial; C4 on C3 axial; N23 on C22 equatorial                              1.3
3          C1-C2-C3-C4 171°; C2-C3-C4-C5 157°; C3-C4-C5-N6 -99°; C5-N6-O7-H31 -174°; C3-C4-N8-C9 161°; C2 on C3 axial; C4 on C3 equatorial; N23 on C22 axial; hydrogen bond N8-H···N23 2.22 Å  1.8
4          C1-C2-C3-C4 52°; C2-C3-C4-C5 151°; C3-C4-C5-N6 -103°; C5-N6-O7-H31 -176°; C3-C4-N8-C9 161°; hydrogen bond N8-H···N23 2.08 Å                                                         4.0
5          C1-C2-C3-C4 54°; C2-C3-C4-C5 45°; C3-C4-C5-N6 -124°; C5-N6-O7-H31 -169°; C3-C4-N8-C9 152°; hydrogen bond N8-H···O19 2.08 Å                                                          8.6